## Conformers of CC(C)N(C(=O)c1ccc(S(C)(=O)=O)cc1)c1ccccc1, calculated (isolated molecules, atoms numbered as in the SMILES, hydrogens last, machine-learned potential, ±0.1 kcal/mol)

| conformer | shape | energy above the lowest (kcal/mol) |
| --- | --- | --- |
| 1 | C1-C2-N4-C5 -87°; C2-N4-C5-O6 -2°; N4-C5-C7-C8 -141°; C9-C10-S11-C12 -87°; C2-N4-C17-C18 82° | 0.00 |
| 2 | C1-C2-N4-C5 -144°; C2-N4-C5-O6 1°; N4-C5-C7-C8 51°; C9-C10-S11-C12 92°; C2-N4-C17-C18 70° | 0.55 |
| 3 | C1-C2-N4-C5 69°; C2-N4-C5-O6 -3°; N4-C5-C7-C8 -42°; C9-C10-S11-C12 -92°; C2-N4-C17-C18 112° | 0.74 |
| 4 | C1-C2-N4-C5 85°; C2-N4-C5-O6 3°; N4-C5-C7-C8 -138°; C9-C10-S11-C12 90°; C2-N4-C17-C18 67° | 0.94 |
| 5 | C1-C2-N4-C5 -69°; C2-N4-C5-O6 3°; N4-C5-C7-C8 41°; C9-C10-S11-C12 -90°; C2-N4-C17-C18 -112° | 1.05 |